**Conformers, calculated (gas phase, atoms numbered as in the SMILES, hydrogens last, ±0.4 kJ/mol)**

**ON[C@@H]1CC[C@@H]2CCC[C@@H]21**

conformer: shape | relative energy (kJ/mol)
- 1: H11-O1-N2-C3 -123°; O1-N2-C3-C4 -169° | 0.0
- 2: H11-O1-N2-C3 125°; O1-N2-C3-C4 173° | 0.7
- 3: H11-O1-N2-C3 -126°; O1-N2-C3-C4 -56° | 3.4
- 4: H11-O1-N2-C3 -123°; O1-N2-C3-C4 -169° | 3.7
- 5: H11-O1-N2-C3 126°; O1-N2-C3-C4 172° | 5.8

**ON[C@@H]1CC[C@@H]2CCC[C@H]21**

- 1: H11-O1-N2-C3 -124°; O1-N2-C3-C4 -169° | 0.0
- 2: H11-O1-N2-C3 124°; O1-N2-C3-C4 -74° | 0.9
- 3: H11-O1-N2-C3 126°; O1-N2-C3-C4 172° | 1.4
- 4: H11-O1-N2-C3 123°; O1-N2-C3-C4 51° | 3.1
- 5: H11-O1-N2-C3 -127°; O1-N2-C3-C4 71° | 3.1

**ON[C@@H]1CC[C@H]2CCC[C@@H]21**

- 1: H11-O1-N2-C3 -122°; O1-N2-C3-C4 -163° | 0.0
- 2: H11-O1-N2-C3 127°; O1-N2-C3-C4 -74° | 2.4
- 3: H11-O1-N2-C3 123°; O1-N2-C3-C4 -180° | 3.8
- 4: H11-O1-N2-C3 -123°; O1-N2-C3-C4 -56° | 6.5
- 5: H11-O1-N2-C3 -127°; O1-N2-C3-C4 68° | 6.5